## Calculated reaction thermochemistry (gas phase, 298.15 K, ±0.4 kcal/mol)

| reaction | heat of reaction (kcal/mol) |
| --- | --- |
| CPC(C)C + C (methane) = CC (ethane) + CCPC | 3.7 |
| CPC(N)=O + O (water) = CPC(=O)O + N (ammonia) | 1.2 |
| CPC1CC1 + ClCl (chlorine) = CPC1CC1Cl + Cl (hydrogen chloride) | -28.0 |
| CPC=O + [H][H] (hydrogen) = CPCO | -17.6 |
| CPCC#N + ClCl (chlorine) = CPC(Cl)C#N + Cl (hydrogen chloride) | -21.9 |
| CPCC(=O)O + C (methane) = CC(=O)O (acetic acid) + CPC | 2.5 |
| CPCCCO + C (methane) = CCO (ethanol) + CCPC | 3.3 |
| CPCF + ClCl (chlorine) = FCPCCl + Cl (hydrogen chloride) | -25.3 |
| CPCN + ClCl (chlorine) = NCPCCl + Cl (hydrogen chloride) | -26.8 |
| CPCO + ClCl (chlorine) = CPC(O)Cl + Cl (hydrogen chloride) | -32.4 |
| CPCc1ccccc1 + ClCl (chlorine) = CPC(Cl)c1ccccc1 + Cl (hydrogen chloride) | -27.4 |
| CPCl + ClCl (chlorine) = ClCPCl + Cl (hydrogen chloride) | -24.8 |